Computed enthalpies of isomers (gas phase, 298.15 K, from a machine-learned potential, ±0.3 kcal/mol):

C4H8N2O2:

| isomer | ΔH relative to the lowest isomer listed (kcal/mol) |
| --- | --- |
| CN(C[C@H]1CO1)N=O | 68.5 |
| C=CC[C@H](N)[N+](=O)[O-] | 58.4 |
| NC(=O)[C@H]1N[C@@H]1CO | 0.0 |
| CO[C@](N)(C#N)CO | 9.6 |

C7H7F3O3:

| isomer | ΔH relative to the lowest isomer listed (kcal/mol) |
| --- | --- |
| O=C[C@H](/C=C/[C@H]1CO1)OC(F)(F)F | 0.0 |
| O=C[C@H](/C=C\[C@@H]1CO1)OC(F)(F)F | 1.4 |
| O=C[C@H](/C=C/[C@@H]1CO1)OC(F)(F)F | 0.2 |
| O=C[C@H](/C=C\[C@H]1CO1)OC(F)(F)F | 0.8 |

C12H11F2NO3:

| isomer | ΔH relative to the lowest isomer listed (kcal/mol) |
| --- | --- |
| C=C(CO/C=C/C(F)F)c1ccc([N+](=O)[O-])cc1 | 0.0 |
| C=C(CO/C=C\C(F)F)c1ccc([N+](=O)[O-])cc1 | 0.9 |